Calculated positions (Å), relaxed molecules. Atoms in the order of the SMILES, hydrogens last

C1: at (-0.900, 2.013, -0.754)
C2: at (-1.610, 0.688, -0.507)
C3: at (-3.073, 0.907, -0.142)
C4: at (-0.908, -0.098, 0.572)
C5: at (-0.939, -1.590, 0.570)
C6: at (0.349, -0.863, 0.232)
C7: at (1.446, -0.884, 1.210)
C8: at (2.762, -0.843, 0.950)
Si9: at (3.588, -0.756, -0.707)
H10: at (-0.892, 2.614, 0.157)
H11: at (-1.403, 2.590, -1.531)
H12: at (0.134, 1.856, -1.060)
H13: at (-1.568, 0.093, -1.427)
H14: at (-3.149, 1.480, 0.785)
H15: at (-3.590, -0.041, 0.006)
H16: at (-3.593, 1.464, -0.921)
H17: at (-0.907, 0.379, 1.547)
H18: at (-0.975, -2.110, 1.516)
H19: at (-1.452, -2.081, -0.244)
H20: at (0.630, -0.856, -0.813)
H21: at (1.120, -0.925, 2.247)
H22: at (3.419, -0.850, 1.815)
H23: at (2.688, -1.174, -1.800)
H24: at (4.049, 0.619, -0.991)
H25: at (4.774, -1.637, -0.709)

Bonds of each atom but hydrogen, with their lengths:
C1: C2 1.523, H10 1.091, H11 1.091, H12 1.090
C2: C1 1.523, C3 1.524, C4 1.508, H13 1.096
C3: C2 1.524, H14 1.092, H15 1.090, H16 1.090
C4: C2 1.508, C5 1.492, C6 1.510, H17 1.085
C5: C4 1.492, C6 1.517, H18 1.080, H19 1.080
C6: C4 1.510, C5 1.517, C7 1.470, H20 1.082
C7: C6 1.470, C8 1.342, H21 1.088
C8: C7 1.342, Si9 1.854, H22 1.086
Si9: C8 1.854, H23 1.476, H24 1.478, H25 1.477

Double bond: C7=C8

C7=C8 Z: C6 and Si9 on the same side

SMILES: CC(C)[C@H]1C[C@@H]1/C=C\[SiH3]

---

C1: at (1.933, -2.454, -0.416)
C2: at (1.910, -0.958, -0.175)
C3: at (0.692, -0.487, 0.576)
O4: at (-0.135, -1.271, 1.007)
C5: at (0.606, 0.999, 0.843)
C6: at (-0.803, 1.561, 1.052)
O7: at (-1.501, 0.850, 2.058)
C8: at (-1.634, 1.687, -0.227)
C9: at (-1.867, 0.415, -1.007)
O10: at (-0.656, 0.087, -1.693)
H11: at (2.843, -2.743, -0.939)
H12: at (1.884, -3.001, 0.523)
H13: at (1.079, -2.762, -1.016)
H14: at (1.946, -0.398, -1.110)
H15: at (2.783, -0.635, 0.402)
H16: at (1.110, 1.537, 0.039)
H17: at (1.184, 1.170, 1.757)
H18: at (-0.684, 2.574, 1.438)
H19: at (-1.317, -0.086, 1.908)
H20: at (-1.167, 2.417, -0.893)
H21: at (-2.603, 2.089, 0.073)
H22: at (-2.157, -0.400, -0.340)
H23: at (-2.670, 0.570, -1.732)
H24: at (-0.777, -0.762, -2.123)

Bonds of each atom but hydrogen, with their lengths:
C1: C2 1.515, H11 1.089, H12 1.088, H13 1.088
C2: C1 1.515, C3 1.506, H14 1.090, H15 1.095
C3: C2 1.506, O4 1.218, C5 1.512
O4: C3 1.218
C5: C3 1.512, C6 1.531, H16 1.091, H17 1.095
C6: C5 1.531, O7 1.416, C8 1.530, H18 1.091
O7: C6 1.416, H19 0.966
C8: C6 1.530, C9 1.510, H20 1.093, H21 1.091
C9: C8 1.510, O10 1.430, H22 1.092, H23 1.093
O10: C9 1.430, H24 0.959

Double bond: C3=O4

C6 [C@H]: H18, O7, C8 anticlockwise seen from C5

SMILES: CCC(=O)C[C@H](O)CCO